Conformers, computed (gas phase, atoms numbered as in the SMILES, hydrogens last, machine-learned potential, ±0.4 kJ/mol):

**CSc1ncccc1C(N)=O**

| conformer | shape | ΔE (kJ/mol) |
| --- | --- | --- |
| 1 | C1-S2-C3-N4 -5°; C7-C8-C9-N10 148°; C8-C9-N10-H18 3° | 0.00 |
| 2 | C1-S2-C3-N4 8°; C7-C8-C9-N10 -28°; C8-C9-N10-H18 -25° | 6.64 |

**C#C[C@H]1CC[C@H]([S@](C)=O)C1**

| conformer | shape | ΔE (kJ/mol) |
| --- | --- | --- |
| 1 | C5-C6-S7-C8 64° | 0.00 |
| 2 | C5-C6-S7-C8 67° | 0.70 |
| 3 | C5-C6-S7-C8 174° | 3.43 |
| 4 | C5-C6-S7-C8 -69° | 9.74 |

**C#C[C@H]1CC[C@H]([S@@](C)=O)C1**

| conformer | shape | ΔE (kJ/mol) |
| --- | --- | --- |
| 1 | C5-C6-S7-C8 -180° | 0.00 |
| 2 | C5-C6-S7-C8 173° | 2.62 |
| 3 | C5-C6-S7-C8 73° | 4.15 |
| 4 | C5-C6-S7-C8 73° | 5.58 |
| 5 | C5-C6-S7-C8 -65° | 11.05 |

**C#C[C@H]1CC[C@@H]([S@@](C)=O)C1**

| conformer | shape | ΔE (kJ/mol) |
| --- | --- | --- |
| 1 | C5-C6-S7-C8 -68° | 0.00 |
| 2 | C5-C6-S7-C8 -173° | 4.15 |
| 3 | C5-C6-S7-C8 -170° | 4.20 |
| 4 | C5-C6-S7-C8 58° | 6.71 |

**c1cnc2ccc3c(c2c1)CCN3CCC1CC1**

| conformer | shape | ΔE (kJ/mol) |
| --- | --- | --- |
| 1 | C12-N13-C14-C15 -65°; N13-C14-C15-C16 -61°; C14-C15-C16-C17 -83° | 0.00 |
| 2 | C12-N13-C14-C15 63°; N13-C14-C15-C16 175°; C14-C15-C16-C17 -83° | 0.99 |
| 3 | C12-N13-C14-C15 -69°; N13-C14-C15-C16 -176°; C14-C15-C16-C17 82° | 1.67 |
| 4 | C12-N13-C14-C15 -56°; N13-C14-C15-C16 -60°; C14-C15-C16-C17 -151° | 2.10 |
| 5 | C12-N13-C14-C15 -135°; N13-C14-C15-C16 65°; C14-C15-C16-C17 154° | 3.56 |

**COS(=O)(=O)OCC(F)F**

| conformer | shape | ΔE (kJ/mol) |
| --- | --- | --- |
| 1 | C1-O2-S3-O4 176°; O2-S3-O6-C7 -70°; S3-O6-C7-C8 161°; O6-C7-C8-F9 -67° | 0.00 |
| 2 | C1-O2-S3-O4 -172°; O2-S3-O6-C7 73°; S3-O6-C7-C8 -177°; O6-C7-C8-F9 174° | 5.00 |
| 3 | C1-O2-S3-O4 -174°; O2-S3-O6-C7 177°; S3-O6-C7-C8 -95°; O6-C7-C8-F9 -64° | 6.83 |
| 4 | C1-O2-S3-O4 40°; O2-S3-O6-C7 171°; S3-O6-C7-C8 180°; O6-C7-C8-F9 -176° | 6.85 |
| 5 | C1-O2-S3-O4 74°; O2-S3-O6-C7 75°; S3-O6-C7-C8 179°; O6-C7-C8-F9 -173° | 8.85 |